Computed positions (Å), relaxed molecules. Atoms in no particular order

28
C11H14FNO
H -2.933 -1.644 -3.134
O 1.402 2.629 0.907
H -1.806 -2.834 -3.777
H 2.617 0.717 0.057
H -1.151 0.746 -2.906
H -1.844 -1.199 -4.441
H 0.877 2.129 3.847
H -0.019 3.253 2.826
H 0.503 1.473 -1.222
C 0.991 -0.519 -0.598
C -0.202 -2.280 -1.751
C -1.016 1.406 3.183
C 0.245 2.207 2.960
H 1.263 -2.611 -0.219
C 1.040 1.803 1.731
F -0.698 0.114 3.616
H 2.597 -0.903 0.764
C 1.973 -0.066 0.451
H -1.631 1.856 3.958
N 1.321 0.482 1.630
C -1.924 -1.782 -3.525
H -0.387 -3.335 -1.900
H -1.598 1.300 2.267
C 0.731 -1.870 -0.802
C 0.302 0.420 -1.369
C -0.629 0.007 -2.312
C -0.897 -1.349 -2.516
H 0.874 -0.146 2.275

Bonds of each atom but hydrogen, with their lengths:
O2: C15 1.222
C10: C18 1.507, C24 1.391, C25 1.397
C11: H22 1.081, C24 1.393, C27 1.391
C12: C13 1.510, F16 1.399, H19 1.087, H23 1.090
C13: H7 1.092, H8 1.087, C12 1.510, C15 1.518
C15: O2 1.222, C13 1.518, N20 1.354
F16: C12 1.399
C18: H4 1.088, C10 1.507, H17 1.090, N20 1.454
N20: C15 1.354, C18 1.454, H28 1.005
C21: H1 1.091, H3 1.088, H6 1.089, C27 1.503
C24: C10 1.391, C11 1.393, H14 1.083
C25: H9 1.082, C10 1.397, C26 1.388
C26: H5 1.082, C25 1.388, C27 1.397
C27: C11 1.391, C21 1.503, C26 1.397

Double bond: O2=C15
Aromatic bonds: C10:C24, C10:C25, C11:C24, C11:C27, C25:C26, C26:C27

SMILES: Cc1ccc(CNC(=O)CCF)cc1

Atoms in the order of the SMILES: C21, C27, C26, C25, C10, C18, N20, C15, O2, C13, C12, F16, C24, C11

22
C9H10FNO
C 2.021 2.288 -0.591
C 1.489 0.018 -1.078
C -1.585 -1.025 0.266
C -0.258 1.590 -0.588
H 0.394 3.607 -0.167
H -1.674 -0.496 -1.788
H -2.396 -2.118 2.537
H 0.188 -1.680 1.246
H -1.247 -1.102 3.020
H -0.907 -2.955 0.785
H 3.501 0.815 -1.038
C -0.869 -1.955 1.228
C 0.134 0.293 -0.921
C 2.446 1.015 -0.916
N -1.391 -1.999 2.575
H -0.434 -1.710 -1.416
H 1.807 -0.984 -1.335
C 0.683 2.598 -0.423
C -0.908 -0.791 -1.072
H -1.309 1.810 -0.452
F 2.936 3.258 -0.432
O -2.626 -0.479 0.556

Bonds of each atom but hydrogen, with their lengths:
C1: C14 1.381, C18 1.384, F21 1.343
C2: C13 1.392, C14 1.391, H17 1.082
C3: C12 1.518, C19 1.518, O22 1.211
C4: C13 1.395, C18 1.389, H20 1.082
C12: C3 1.518, H8 1.092, H10 1.094, N15 1.445
C13: C2 1.392, C4 1.395, C19 1.511
C14: C1 1.381, C2 1.391, H11 1.081
N15: H7 1.013, H9 1.012, C12 1.445
C18: C1 1.384, C4 1.389, H5 1.080
C19: C3 1.518, H6 1.089, C13 1.511, H16 1.090
F21: C1 1.343
O22: C3 1.211

Double bond: C3=O22
Aromatic bonds: C1:C14, C1:C18, C2:C13, C2:C14, C4:C13, C4:C18

SMILES: NCC(=O)Cc1ccc(F)cc1

Atoms in the order of the SMILES: N15, C12, C3, O22, C19, C13, C4, C18, C1, F21, C14, C2